## Electron affinities of radicals (computed, isolated molecules, 298.15 K, machine-learned potential, ±1.8 kJ/mol)

| radical | anion | electron affinity (kJ/mol) |
| --- | --- | --- |
| [C]#Cc1ccoc1Br | [C-]#Cc1ccoc1Br | 310.7 |
| C=C([O])C1CC1 | C=C([O-])C1CC1 | 176.2 |